Bond strengths of O=C(S)Cc1ccc(C(F)(F)F)cc1 (computed, isolated molecules, 298.15 K, machine-learned potential, ±2 kJ/mol)

{"bond": "C-S", "radicals_formed": "O=[C]Cc1ccc(C(F)(F)F)cc1 + sulfanyl radical, [SH]", "bond_dissociation_enthalpy_kj_per_mol": 311.9}
{"bond": "C-C", "radicals_formed": "O=[C]S + [CH2]c1ccc(C(F)(F)F)cc1", "bond_dissociation_enthalpy_kj_per_mol": 285.4}
{"bond": "C-C", "radicals_formed": "[CH2]C(=O)S + FC(F)(F)c1cc[c]cc1", "bond_dissociation_enthalpy_kj_per_mol": 408.5}
{"bond": "C-C", "radicals_formed": "O=C(S)Cc1cc[c]cc1 + F[C](F)F", "bond_dissociation_enthalpy_kj_per_mol": 462.7}
{"bond": "C-F", "radicals_formed": "O=C(S)Cc1ccc([C](F)F)cc1 + fluorine atom, [F]", "bond_dissociation_enthalpy_kj_per_mol": 497.9}
{"bond": "S-H", "radicals_formed": "O=C([S])Cc1ccc(C(F)(F)F)cc1 + hydrogen atom, [H]", "bond_dissociation_enthalpy_kj_per_mol": 371.7}
{"bond": "C-H", "radicals_formed": "O=C(S)[CH]c1ccc(C(F)(F)F)cc1 + hydrogen atom, [H]", "bond_dissociation_enthalpy_kj_per_mol": 352.3}
{"bond": "C-H", "radicals_formed": "O=C(S)Cc1[c]cc(C(F)(F)F)cc1 + hydrogen atom, [H]", "bond_dissociation_enthalpy_kj_per_mol": 475.0}
{"bond": "C-H", "radicals_formed": "O=C(S)Cc1c[c]c(C(F)(F)F)cc1 + hydrogen atom, [H]", "bond_dissociation_enthalpy_kj_per_mol": 478.1}